# Heats of reaction, calculated (isolated molecules, 298.15 K, ±0.7 kcal/mol)

reaction: type, reaction enthalpy (kcal/mol), Gibbs energy of reaction (kcal/mol)
- CN(C)C(CN)CC(C)(C)C + methane (C) -> ethylamine (CCN) + CN(C)CCC(C)(C)C: exchange of groups with methane, 3.5, 0.7
- CN(C)C(CN)CC(C)(C)C + chlorine (ClCl) -> CN(C)C(CN)C(Cl)C(C)(C)C + hydrogen chloride (Cl): chlorination of a saturated carbon, -29.0, -27.8
- CN(C)C(CN)CC(C)(C)C + methane (C) -> neopentane (CC(C)(C)C) + CC(CN)N(C)C: exchange of groups with methane, -0.1, -1.2
- CN(C)C(CN)CC(C)(C)C + chlorine (ClCl) -> CN(CCl)C(CN)CC(C)(C)C + hydrogen chloride (Cl): chlorination of a saturated carbon, -33.9, -33.8
- CN(C)C(CN)CCN + methane (C) -> CCCN + CN(C)CCN: exchange of groups with methane, 2.9, 0.4
- CN(C)C(CN)CCN + methane (C) -> CC(CN)N(C)C + ethylamine (CCN): exchange of groups with methane, 1.9, -0.1
- CN(C)C(CN)CCN + chlorine (ClCl) -> CN(C)C(CN)C(Cl)CN + hydrogen chloride (Cl): chlorination of a saturated carbon, -29.9, -28.6
- CN(C)C(CN)CCN + chlorine (ClCl) -> CN(C)C(CN)CC(N)Cl + hydrogen chloride (Cl): chlorination of a saturated carbon, -35.7, -34.8
- CN(C)C(CN)Cc1ccc(Cl)cc1 + methane (C) -> CC(Cc1ccc(Cl)cc1)N(C)C + methylamine (CN): exchange of groups with methane, 5.6, 3.3
- CN(C)C(CN)Cc1ccc(Cl)cc1 + chlorine (ClCl) -> CN(C)C(CN)Cc1ccc(Cl)c(Cl)c1 + hydrogen chloride (Cl): chlorination of the aromatic ring, -27.2, -26.2
- CN(C)C(CN)Cc1ccc(Cl)cc1 + chlorine (ClCl) -> CN(C)C(Cc1ccc(Cl)cc1)C(N)Cl + hydrogen chloride (Cl): chlorination of a saturated carbon, -36.2, -35.0
- CN(C)C(CN)Cc1ccc(Cl)cc1 + chlorine (ClCl) -> CN(CCl)C(CN)Cc1ccc(Cl)cc1 + hydrogen chloride (Cl): chlorination of a saturated carbon, -33.3, -32.5
- COC(=O)CC(Br)CN -> COC(=O)C=CCN + hydrogen bromide (Br): loss of hydrogen bromide, 16.8, 6.0
- COC(=O)CC(Br)CN + chlorine (ClCl) -> COC(=O)C(Cl)C(Br)CN + hydrogen chloride (Cl): chlorination of a saturated carbon, -26.0, -25.0
- COC(=O)CC(Br)CN + ammonia (N) -> COC(=O)CC(N)CN + hydrogen bromide (Br): exchange of bromine for amino, 3.6, 4.5
- COC(=O)CC(Br)CN + methane (C) -> CC(Br)CN + methyl acetate (COC(C)=O): exchange of groups with methane, 1.6, -1.1